Proton affinities (computed, isolated molecules, 298.15 K, ±2 kJ/mol)

**C#Cc1cc(CC(C)=O)on1**

ion formed	atom	proton affinity (kJ/mol)
C#Cc1cc(CC(C)=O)o[nH+]1	N	878
C#Cc1cc(CC(C)=[OH+])on1	O	823

**C#Cc1cc(CN)no1**

ion formed	atom	proton affinity (kJ/mol)
C#Cc1cc(C[NH3+])no1	N	907
C#Cc1cc(CN)[nH+]o1	N	897